# Bond dissociation enthalpies (calculated, isolated molecules, 298.15 K, machine-learned potential, ±2 kJ/mol)

## NS(=O)(=O)C1CNOC1

| bond | radicals formed | bond dissociation enthalpy (kJ/mol) |
| --- | --- | --- |
| C-S | N[S](=O)=O + [CH]1CNOC1 | 312.7 |
| N-S | amino radical, [NH2] + O=[S](=O)C1CNOC1 | 326.4 |
| N-H | NS(=O)(=O)C1C[N]OC1 + hydrogen atom, [H] | 336.1 |
| C-H | NS(=O)(=O)C1[CH]ONC1 + hydrogen atom, [H] | 393.5 |
| C-H | NS(=O)(=O)C1[CH]NOC1 + hydrogen atom, [H] | 398.3 |
| C-H | NS(=O)(=O)[C]1CNOC1 + hydrogen atom, [H] | 414.3 |
| N-H | [NH]S(=O)(=O)C1CNOC1 + hydrogen atom, [H] | 447.3 |

## NC(F)C(=O)OCCl

| bond | radicals formed | bond dissociation enthalpy (kJ/mol) |
| --- | --- | --- |
| C-Cl | [CH2]OC(=O)C(N)F + chlorine atom, [Cl] | 342.9 |
| C-H | N[C](F)C(=O)OCCl + hydrogen atom, [H] | 363.0 |
| C-O | NC(F)C([O])=O + [CH2]Cl | 367.8 |
| C-N | amino radical, [NH2] + O=C([CH]F)OCCl | 368.4 |
| C-C | N[CH]F + O=[C]OCCl | 375.6 |
| C-O | NC(F)[C]=O + [O]CCl | 401.6 |
| C-F | N[CH]C(=O)OCCl + fluorine atom, [F] | 407.3 |
| C-H | NC(F)C(=O)O[CH]Cl + hydrogen atom, [H] | 412.7 |
| N-H | [NH]C(F)C(=O)OCCl + hydrogen atom, [H] | 444.1 |

## C#CC1CCC=CC1S

| bond | radicals formed | bond dissociation enthalpy (kJ/mol) |
| --- | --- | --- |
| C-S | C#CC1[CH]C=CCC1 + sulfanyl radical, [SH] | 252.0 |
| C-H | C#CC1CCC=C[C]1S + hydrogen atom, [H] | 339.1 |
| C-H | C#CC1C[CH]C=CC1S + hydrogen atom, [H] | 352.7 |
| C-H | C#C[C]1CCC=CC1S + hydrogen atom, [H] | 361.2 |
| S-H | C#CC1CCC=CC1[S] + hydrogen atom, [H] | 363.4 |
| C-H | C#CC1[CH]CC=CC1S + hydrogen atom, [H] | 417.8 |
| C-H | C#CC1CC[C]=CC1S + hydrogen atom, [H] | 459.1 |
| C-H | C#CC1CCC=[C]C1S + hydrogen atom, [H] | 463.2 |
| C-C | [C]#C + SC1[CH]CCC=C1 | 512.5 |
| C-H | [C]#CC1CCC=CC1S + hydrogen atom, [H] | 557.4 |